## Bond lengths and angles, computed (gas phase, atoms numbered as in the SMILES, hydrogens last)

### CC(=O)N(N)c1cnc2c(n1)CCCC[C@H]2Cl

bond,length (Å)
C1-C2,1.505
C2=O3,1.214
C2-N4,1.390
N4-N5,1.408
N4-C6,1.410
C6:C7,1.405
C7:N8,1.327
N8:C9,1.336
C9:C10,1.397
C10:N11,1.337
C10-C12,1.501
C12-C13,1.531
C13-C14,1.523
C14-C15,1.523
C15-C16,1.523
C16-Cl17,1.809
N11:C6,1.329
C16-C9,1.502

angle,value (degrees)
C1-C2-O3,122.3
C1-C2-N4,116.0
O3-C2-N4,121.7
C2-N4-N5,116.9
C2-N4-C6,124.8
N5-N4-C6,118.1
N4-C6-C7,124.7
N4-C6-N11,114.4
C7-C6-N11,120.9
C6-C7-N8,120.1
C7-N8-C9,119.1
N8-C9-C10,120.9
N8-C9-C16,114.8
C10-C9-C16,124.4

### C=CO[C@H](/C=C/S(C)(=O)=O)C(=O)O

bond,length (Å)
C1=C2,1.332
C2-O3,1.363
O3-C4,1.402
C4-C5,1.498
C5=C6,1.328
C6-S7,1.756
S7-C8,1.765
S7=O9,1.433
S7=O10,1.432
C4-C11,1.529
C11=O12,1.201
C11-O13,1.335

angle,value (degrees)
C1-C2-O3,127.6
C2-O3-C4,115.9
O3-C4-C5,109.4
O3-C4-C11,113.4
C5-C4-C11,107.7
C4-C5-C6,123.6
C5-C6-S7,119.5
C6-S7-C8,103.2
C6-S7-O9,108.5
C6-S7-O10,107.4
C8-S7-O9,108.0
C8-S7-O10,107.8
O9-S7-O10,120.6
C4-C11-O12,122.8

### O=C(NCOc1ccccc1)[C@H]1CC[C@H]2CCC[C@H]2C1

bond,length (Å)
O1=C2,1.220
C2-N3,1.366
N3-C4,1.435
C4-O5,1.413
O5-C6,1.372
C6:C7,1.394
C7:C8,1.386
C8:C9,1.393
C9:C10,1.387
C10:C11,1.395
C2-C12,1.512
C12-C13,1.526
C13-C14,1.525
C14-C15,1.525
C15-C16,1.538
C16-C17,1.547
C17-C18,1.543
C18-C19,1.529
C19-C20,1.526
C11:C6,1.391
C20-C12,1.533
C19-C15,1.534

angle,value (degrees)
O1-C2-N3,122.4
O1-C2-C12,122.2
N3-C2-C12,115.4
C2-N3-C4,123.4
N3-C4-O5,111.8
C4-O5-C6,118.3
O5-C6-C7,115.1
O5-C6-C11,124.5
C7-C6-C11,120.4
C6-C7-C8,119.9
C7-C8-C9,120.4
C8-C9-C10,119.2
C9-C10-C11,121.1
C10-C11-C6,118.9